Relaxed molecules: computed positions (Å); atoms in no particular order

H1: at (2.780, -1.165, 3.625)
C2: at (-0.327, 1.209, -0.506)
H3: at (-3.739, 1.802, -0.822)
H4: at (1.855, 0.059, -2.779)
C5: at (2.112, -1.339, 2.798)
C6: at (-2.735, 2.076, -0.514)
O7: at (-2.044, 0.205, -1.827)
C8: at (-1.747, 1.071, -1.038)
C9: at (1.217, 0.815, -2.298)
H10: at (-2.678, 2.142, 0.573)
C11: at (0.630, -1.062, -0.839)
H12: at (-0.349, -1.508, -1.025)
H13: at (1.344, -1.542, -1.510)
N14: at (0.609, 0.348, -1.176)
H15: at (-2.483, 3.059, -0.914)
H16: at (0.619, -2.655, 3.627)
C17: at (0.984, -2.106, 2.774)
O18: at (1.100, 1.945, -2.725)
H19: at (-0.002, 2.242, -0.634)
H20: at (-0.332, 0.986, 0.564)
C21: at (1.002, -1.303, 0.591)
C22: at (0.344, -2.079, 1.502)
H23: at (-0.566, -2.611, 1.267)
S24: at (2.405, -0.588, 1.286)

Bonds of each atom but hydrogen, with their lengths:
C2: C8 1.523, N14 1.437, H19 1.090, H20 1.093
C5: H1 1.077, C17 1.364, S24 1.713
C6: H3 1.085, C8 1.504, H10 1.090, H15 1.091
O7: C8 1.209
C8: C2 1.523, C6 1.504, O7 1.209
C9: H4 1.100, N14 1.359, O18 1.214
C11: H12 1.092, H13 1.091, N14 1.450, C21 1.497
N14: C2 1.437, C9 1.359, C11 1.450
C17: C5 1.364, H16 1.078, C22 1.424
O18: C9 1.214
C21: C11 1.497, C22 1.366, S24 1.721
C22: C17 1.424, C21 1.366, H23 1.080
S24: C5 1.713, C21 1.721

Double bonds: O7=C8, C9=O18
Aromatic bonds: C5:C17, C5:S24, C17:C22, C21:C22, C21:S24

SMILES: CC(=O)CN(C=O)Cc1cccs1

Atoms in the order of the SMILES: C6, C8, O7, C2, N14, C9, O18, C11, C21, C22, C17, C5, S24

H1: at (-2.608, -0.409, 2.666)
C2: at (2.184, 0.672, -0.185)
F3: at (-1.693, 0.022, -1.945)
N4: at (-0.898, -0.352, 1.505)
C5: at (2.707, -0.393, -1.112)
F6: at (-1.831, 1.648, -0.544)
H7: at (0.858, 0.476, -1.938)
H8: at (2.135, 0.439, 0.868)
H9: at (3.281, -0.081, -1.971)
H10: at (-0.087, -1.752, -1.217)
C11: at (-1.942, 0.341, 2.241)
H12: at (2.409, 1.702, -0.417)
F13: at (-3.132, -0.064, -0.355)
C14: at (-0.852, -0.373, 0.238)
H15: at (-1.466, 0.858, 3.071)
C16: at (0.288, -1.061, -0.460)
C17: at (1.241, -0.069, -1.088)
H18: at (-2.532, 1.053, 1.669)
H19: at (0.811, -1.636, 0.303)
C20: at (-1.886, 0.314, -0.657)
H21: at (3.014, -1.331, -0.673)

Bonds of each atom but hydrogen, with their lengths:
C2: C5 1.506, H8 1.080, H12 1.080, C17 1.501
F3: C20 1.335
N4: C11 1.453, C14 1.268
C5: C2 1.506, H9 1.079, C17 1.502, H21 1.080
F6: C20 1.340
C11: H1 1.089, N4 1.453, H15 1.088, H18 1.087
F13: C20 1.337
C14: N4 1.268, C16 1.503, C20 1.530
C16: H10 1.091, C14 1.503, C17 1.512, H19 1.089
C17: C2 1.501, C5 1.502, H7 1.080, C16 1.512
C20: F3 1.335, F6 1.340, F13 1.337, C14 1.530

Double bond: N4=C14

SMILES: C/N=C(/CC1CC1)C(F)(F)F

Atoms in the order of the SMILES: C11, N4, C14, C16, C17, C2, C5, C20, F3, F6, F13